Torsional energies of CS(=O)(=O)Cc1ccco1 (computed, isolated molecules, the rest relaxed at each angle, atoms numbered as in the SMILES, hydrogens last, from a machine-learned potential, ±0.4 kJ/mol)

| S2-C5-C6-C7 angle (degrees) | energy (kJ/mol) |
| --- | --- |
| 0 | 11 |
| 30 | 5 |
| 60 | 1 |
| 90 | 0 |
| 120 | 4 |
| 150 | 13 |
| 180 | 21 |
| 210 | 13 |
| 240 | 4 |
| 270 | 0 |
| 300 | 1 |
| 330 | 5 |